Enthalpies of homolysis of NC(=O)COc1cccc(F)c1 (calculated, gas phase, 298.15 K, machine-learned potential, ±0.5 kcal/mol)

bond: radicals formed | enthalpy of homolysis (kcal/mol)
- C-N: [NH2] (amino radical) + O=[C]COc1cccc(F)c1 | 101.6
- C-C: N[C]=O + [CH2]Oc1cccc(F)c1 | 85.3
- C-O: [CH2]C(N)=O + [O]c1cccc(F)c1 | 64.2
- C-O: NC(=O)C[O] + Fc1c[c]ccc1 | 100.9
- C-F: NC(=O)COc1c[c]ccc1 + [F] (fluorine atom) | 126.3
- N-H: [NH]C(=O)COc1cccc(F)c1 + [H] (hydrogen atom) | 115.5
- C-H: NC(=O)[CH]Oc1cccc(F)c1 + [H] (hydrogen atom) | 91.1
- C-H: NC(=O)COc1[c]ccc(F)c1 + [H] (hydrogen atom) | 113.9
- C-H: NC(=O)COc1c[c]cc(F)c1 + [H] (hydrogen atom) | 113.1
- C-H: NC(=O)COc1cc[c]c(F)c1 + [H] (hydrogen atom) | 116.2
- C-H: NC(=O)COc1[c]c(F)ccc1 + [H] (hydrogen atom) | 115.8